Geometry and vibrations of O=C(Cc1ccncc1)C(=O)C[C@@H]1CO1, C11H11NO3, computed (isolated molecules, Å, at the energy minimum)

Frequencies (harmonic, cm-1): 12, 21, 49, 64, 71, 97, 132, 194, 241, 284, 322, 343, 384, 386, 485, 499, 517, 555, 615, 678, 722, 756, 780, 795, 826, 862, 881, 886, 909, 933, 959, 980, 1003, 1009, 1027, 1081, 1093, 1103, 1105, 1168, 1169, 1180, 1203, 1236, 1244, 1269, 1276, 1293, 1337, 1367, 1379, 1438, 1446, 1453, 1477, 1534, 1534, 1614, 1653, 1767, 1774, 3047, 3079, 3097, 3118, 3140, 3158, 3171, 3173, 3191, 3194, 3216
Zero-point energy: 127.3 kcal/mol
Entropy at 298.15 K (vibrations below 60 cm^-1 counted as 60): 496.8 J/(mol K)
Rotational constants (GHz): 1.474, 0.310, 0.286

26
C11H11NO3
H 0.6506 1.2585 1.5513
H 2.4446 -1.3166 -1.8043
N -3.0451 -1.4367 3.0943
C 2.0006 0.4518 -0.7084
C -3.1023 -1.2962 1.7662
H -0.4341 1.3728 0.1902
H 1.4212 -0.5651 -3.9093
O 2.4431 1.5121 -0.3297
C -1.0514 -0.0616 1.6663
C -2.1443 -0.6280 1.0171
H 1.3462 2.2528 -2.5980
O 0.7955 -1.4510 0.0411
C 1.4477 0.1031 -3.0578
C -1.9907 -0.8972 3.7072
H 0.6148 1.7773 -4.2190
H -3.9606 -1.7404 1.2792
C -0.9791 -0.2099 3.0455
C 2.4414 -0.2412 -1.9719
C 0.8929 -0.2487 0.0880
H -1.9538 -1.0166 4.7824
C 0.0068 0.6668 0.8989
H -0.1524 0.2065 3.6049
H -2.2479 -0.5537 -0.0571
C 0.9711 1.4697 -3.2454
O 0.1463 0.4929 -2.5898
H 3.4390 0.0988 -2.2420